# Calculated reaction enthalpies from bond strengths (gas phase, 298.15 K, bond dissociation enthalpies in kcal/mol, ±0.5 kcal/mol)

COC1CCCCC1NC(C)=O + [H][H] → COC1CCCCC1N + CC=O: ΔH 11.6 kcal/mol
  broken: N-C in COC1CCCCC1NC(C)=O 97.4, H-H in [H][H] 104.1
  formed: N-H in COC1CCCCC1N 100.8, C-H in CC=O 89.1

COC1CCCCC1OC + N → COC1CCCCC1N + CO: ΔH 0.2 kcal/mol
  broken: C-O in COC1CCCCC1OC 85.8, N-H in N 107.2
  formed: C-N in COC1CCCCC1N 88.1, O-H in CO 104.7

COC1CCCCC1OC(C)=O + BrBr → CC(=O)OBr + COC1CCCCC1Br: ΔH 22.0 kcal/mol
  broken: O-C in COC1CCCCC1OC(C)=O 90.1, Br-Br in BrBr 46.0
  formed: O-Br in CC(=O)OBr 42.5, C-Br in COC1CCCCC1Br 71.6